## Calculated deprotonation enthalpies (gas phase, 298.15 K, ±1.9 kJ/mol)

### CN(CN)C(=O)CN

| ion formed | atom | deprotonation enthalpy (kJ/mol) |
| --- | --- | --- |
| CN(CN)C(=O)[CH-]N | C | 1549 |
| CN(C[NH-])C(=O)CN | N | 1567 |
| CN(CN)C(=O)C[NH-] | N | 1586 |

### CP(C)C1C=CNC=C1

| ion formed | atom | deprotonation enthalpy (kJ/mol) |
| --- | --- | --- |
| CP(C)C1C=C[N-]C=C1 | N | 1498 |

### C#CCC1CN1C#C

| ion formed | atom | deprotonation enthalpy (kJ/mol) |
| --- | --- | --- |
| [C-]#CCC1CN1C#C | C | 1561 |
| [C-]#CN1CC1CC#C | C | 1572 |

### CCC(O)C(=O)CO

| ion formed | atom | deprotonation enthalpy (kJ/mol) |
| --- | --- | --- |
| CCC(O)C(=O)[CH-]O | C | 1473 |
| CCC([O-])C(=O)CO | O | 1477 |
| CC[C-](O)C(=O)CO | C | 1479 |
| CCC(O)C(=O)C[O-] | O | 1508 |

### CN(C)C1CC(S)CO1

| ion formed | atom | deprotonation enthalpy (kJ/mol) |
| --- | --- | --- |
| CN(C)C1CC([S-])CO1 | S | 1450 |

### C#CCCC(O)(O)Br

| ion formed | atom | deprotonation enthalpy (kJ/mol) |
| --- | --- | --- |
| [C-]#CCCC(O)(O)Br | C | 1506 |

### OCCCBr

| ion formed | atom | deprotonation enthalpy (kJ/mol) |
| --- | --- | --- |
| [O-]CCCBr | O | 1541 |

### NCC#CCC(F)(F)F

| ion formed | atom | deprotonation enthalpy (kJ/mol) |
| --- | --- | --- |
| [NH-]CC#CCC(F)(F)F | N | 1624 |

### CC(=O)ON=C[N+](=O)[O-]

| ion formed | atom | deprotonation enthalpy (kJ/mol) |
| --- | --- | --- |
| [CH2-]C(=O)ON=C[N+](=O)[O-] | C | 1465 |